**Bonds broken and formed, computed (gas phase, 298.15 K, bond dissociation enthalpies in kcal/mol, ±0.5 kcal/mol)**

COCOCC(C)(C)C + ClCl -> Cl + COCOCC(C)(C)CCl; broken H-C in COCOCC(C)(C)C 102.5, Cl-Cl in ClCl 57.8; formed H-Cl in Cl 103.0, C-Cl in COCOCC(C)(C)CCl 86.6; ΔH 160.3 - 189.6 = -29.3 kcal/mol

COCOCC=O + F -> O=CCOCF + CO; broken C-O in COCOCC=O 89.0, F-H in F 136.3; formed C-F in O=CCOCF 115.7, O-H in CO 104.7; ΔH 225.3 - 220.4 = 4.9 kcal/mol

COCOCCC(=O)O + N -> CON + COCCC(=O)O; broken O-C in COCOCCC(=O)O 89.8, N-H in N 107.2; formed O-N in CON 55.3, C-H in COCCC(=O)O 96.6; ΔH 197.0 - 151.9 = 45.1 kcal/mol

COCOCCC(C)=O + O -> COO + COCCC(C)=O; broken O-C in COCOCCC(C)=O 89.0, O-H in O 118.6; formed O-O in COO 44.1, C-H in COCCC(C)=O 96.4; ΔH 207.6 - 140.5 = 67.1 kcal/mol

COCOCCCO + Cl -> OCCCOCOCCl + [H][H]; broken C-H in COCOCCCO 97.3, Cl-H in Cl 103.0; formed C-Cl in OCCCOCOCCl 83.7, H-H in [H][H] 104.1; ΔH 200.3 - 187.8 = 12.5 kcal/mol